# Calculated enthalpies of homolysis (isolated molecules, 298.15 K, ±2 kJ/mol)

## CC(=O)OCC=CCN

bond: radicals formed, enthalpy of homolysis (kJ/mol)
C-H: CC(=O)OC[C]=CCN + hydrogen atom ([H]), 456.9
C-H: CC(=O)OCC=[C]CN + hydrogen atom ([H]), 453.0
C-C: [CH2]OC(C)=O + [CH]=CCN, 420.1
N-H: CC(=O)OCC=CC[NH] + hydrogen atom ([H]), 420.0
C-O: acetyl radical (C[C]=O) + NCC=CC[O], 419.2
C-H: [CH2]C(=O)OCC=CCN + hydrogen atom ([H]), 412.3
C-C: [CH]=CCOC(C)=O + [CH2]N, 394.3
C-C: methyl radical ([CH3]) + NCC=CCO[C]=O, 393.9
C-H: CC(=O)O[CH]C=CCN + hydrogen atom ([H]), 350.4
C-H: CC(=O)OCC=C[CH]N + hydrogen atom ([H]), 322.5
C-O: CC([O])=O + [CH2]C=CCN, 309.4
C-N: [CH2]C=CCOC(C)=O + amino radical ([NH2]), 297.4

## CC(=O)OCOC=COC(F)(F)F

C-F: CC(=O)OCOC=CO[C](F)F + fluorine atom ([F]), 535.1
C-H: CC(=O)OCOC=[C]OC(F)(F)F + hydrogen atom ([H]), 477.7
C-H: CC(=O)OCO[C]=COC(F)(F)F + hydrogen atom ([H]), 468.5
C-O: [CH]=COCOC(C)=O + [O]C(F)(F)F, 451.1
C-H: CC(=O)O[CH]OC=COC(F)(F)F + hydrogen atom ([H]), 420.5
C-H: [CH2]C(=O)OCOC=COC(F)(F)F + hydrogen atom ([H]), 412.8
C-O: CC(=O)OC[O] + [CH]=COC(F)(F)F, 410.3
C-O: acetyl radical (C[C]=O) + [O]COC=COC(F)(F)F, 407.0
C-C: methyl radical ([CH3]) + O=[C]OCOC=COC(F)(F)F, 401.1
C-O: CC([O])=O + [CH2]OC=COC(F)(F)F, 377.7
C-O: CC(=O)OCOC=C[O] + F[C](F)F, 303.8
C-O: [CH2]OC(C)=O + [O]C=COC(F)(F)F, 262.1

## CC(=O)OCC=Cc1cccc(C#N)c1

C-C: CC(=O)OCC=Cc1c[c]ccc1 + [C]#N, 558.7
C-C: [CH]=CCOC(C)=O + N#Cc1c[c]ccc1, 492.2
C-H: CC(=O)OCC=Cc1cc[c]c(C#N)c1 + hydrogen atom ([H]), 480.8
C-H: CC(=O)OCC=Cc1[c]c(C#N)ccc1 + hydrogen atom ([H]), 480.2
C-H: CC(=O)OCC=Cc1c[c]cc(C#N)c1 + hydrogen atom ([H]), 474.4
C-H: CC(=O)OCC=Cc1[c]ccc(C#N)c1 + hydrogen atom ([H]), 471.9
C-H: CC(=O)OC[C]=Cc1cccc(C#N)c1 + hydrogen atom ([H]), 459.0
C-H: CC(=O)OCC=[C]c1cccc(C#N)c1 + hydrogen atom ([H]), 438.1
C-C: [CH2]OC(C)=O + [CH]=Cc1cccc(C#N)c1, 419.3
C-O: acetyl radical (C[C]=O) + N#Cc1cccc(C=CC[O])c1, 417.6
C-H: [CH2]C(=O)OCC=Cc1cccc(C#N)c1 + hydrogen atom ([H]), 412.3
C-C: methyl radical ([CH3]) + N#Cc1cccc(C=CCO[C]=O)c1, 395.7
C-H: CC(=O)O[CH]C=Cc1cccc(C#N)c1 + hydrogen atom ([H]), 330.5
C-O: CC([O])=O + [CH2]C=Cc1cccc(C#N)c1, 289.9

## CC(=O)OC1CC(Cc2ccccc2)C(=O)O1

C-H: CC(=O)OC1CC(Cc2cc[c]cc2)C(=O)O1 + hydrogen atom ([H]), 472.5
C-H: CC(=O)OC1CC(Cc2c[c]ccc2)C(=O)O1 + hydrogen atom ([H]), 471.2
C-H: CC(=O)OC1CC(Cc2[c]cccc2)C(=O)O1 + hydrogen atom ([H]), 469.9
C-C: [CH2]C1CC(OC(C)=O)OC1=O + phenyl radical ([c]1ccccc1), 435.1
C-H: CC(=O)O[C]1CC(Cc2ccccc2)C(=O)O1 + hydrogen atom ([H]), 419.3
C-H: CC(=O)OC1[CH]C(Cc2ccccc2)C(=O)O1 + hydrogen atom ([H]), 415.3
C-H: [CH2]C(=O)OC1CC(Cc2ccccc2)C(=O)O1 + hydrogen atom ([H]), 412.3
C-O: acetyl radical (C[C]=O) + [O]C1CC(Cc2ccccc2)C(=O)O1, 406.0
C-C: methyl radical ([CH3]) + O=[C]OC1CC(Cc2ccccc2)C(=O)O1, 392.9
C-H: CC(=O)OC1C[C](Cc2ccccc2)C(=O)O1 + hydrogen atom ([H]), 383.0
C-O: CC([O])=O + O=C1O[CH]CC1Cc1ccccc1, 382.4
C-H: CC(=O)OC1CC([CH]c2ccccc2)C(=O)O1 + hydrogen atom ([H]), 374.9
C-C: CC(=O)OC1C[CH]C(=O)O1 + benzyl radical ([CH2]c1ccccc1), 310.0

## COC(=O)C(C)CCCc1ccccc1

C-H: COC(=O)C(C)CCCc1cc[c]cc1 + hydrogen atom ([H]), 471.8
C-H: COC(=O)C(C)CCCc1c[c]ccc1 + hydrogen atom ([H]), 470.6
C-H: COC(=O)C(C)CCCc1[c]cccc1 + hydrogen atom ([H]), 469.7
C-C: [CH2]CCC(C)C(=O)OC + phenyl radical ([c]1ccccc1), 430.6
C-H: [CH2]C(CCCc1ccccc1)C(=O)OC + hydrogen atom ([H]), 428.2
C-O: methoxy radical (C[O]) + CC([C]=O)CCCc1ccccc1, 418.4
C-H: COC(=O)C(C)[CH]CCc1ccccc1 + hydrogen atom ([H]), 416.5
C-H: [CH2]OC(=O)C(C)CCCc1ccccc1 + hydrogen atom ([H]), 415.9
C-H: COC(=O)C(C)C[CH]Cc1ccccc1 + hydrogen atom ([H]), 411.6
C-C: CO[C]=O + C[CH]CCCc1ccccc1, 385.2
C-C: [CH2]C(C)C(=O)OC + [CH2]Cc1ccccc1, 379.2
C-H: COC(=O)[C](C)CCCc1ccccc1 + hydrogen atom ([H]), 379.0
C-H: COC(=O)C(C)CC[CH]c1ccccc1 + hydrogen atom ([H]), 370.1
C-O: methyl radical ([CH3]) + CC(CCCc1ccccc1)C([O])=O, 365.1
C-C: COC(=O)[CH]CCCc1ccccc1 + methyl radical ([CH3]), 344.8
C-C: C[CH]C(=O)OC + [CH2]CCc1ccccc1, 344.7
C-C: [CH2]CC(C)C(=O)OC + benzyl radical ([CH2]c1ccccc1), 325.1

## O=C(O)C1OC2NCNC2S1

O-H: [O]C(=O)C1OC2NCNC2S1 + hydrogen atom ([H]), 462.8
C-O: O=[C]C1OC2NCNC2S1 + hydroxyl radical ([OH]), 457.8
N-H: O=C(O)C1OC2[N]CNC2S1 + hydrogen atom ([H]), 407.9
C-H: O=C(O)C1O[C]2NCNC2S1 + hydrogen atom ([H]), 399.9
N-H: O=C(O)C1OC2NC[N]C2S1 + hydrogen atom ([H]), 391.6
C-H: O=C(O)C1OC2NCN[C]2S1 + hydrogen atom ([H]), 384.8
C-H: O=C(O)C1OC2N[CH]NC2S1 + hydrogen atom ([H]), 382.7
C-H: O=C(O)[C]1OC2NCNC2S1 + hydrogen atom ([H]), 346.1
C-C: O=[C]O + [CH]1OC2NCNC2S1, 343.7

## CSc1cnc(OC(C)=O)nc1

C-H: CSc1[c]nc(OC(C)=O)nc1 + hydrogen atom ([H]), 446.6
C-O: CSc1cn[c]nc1 + CC([O])=O, 423.7
C-H: [CH2]C(=O)Oc1ncc(SC)cn1 + hydrogen atom ([H]), 413.1
C-H: [CH2]Sc1cnc(OC(C)=O)nc1 + hydrogen atom ([H]), 395.5
C-C: CSc1cnc(O[C]=O)nc1 + methyl radical ([CH3]), 390.6
C-S: C[S] + CC(=O)Oc1nc[c]cn1, 368.0
C-O: CSc1cnc([O])nc1 + acetyl radical (C[C]=O), 331.6
C-S: methyl radical ([CH3]) + CC(=O)Oc1ncc([S])cn1, 283.8

## NCC(Br)CO

O-H: NCC(Br)C[O] + hydrogen atom ([H]), 446.4
N-H: [NH]CC(Br)CO + hydrogen atom ([H]), 426.1
C-H: NC[C](Br)CO + hydrogen atom ([H]), 413.1
C-O: [CH2]C(Br)CN + hydroxyl radical ([OH]), 391.0
C-C: NC[CH]Br + [CH2]O, 368.8
C-H: N[CH]C(Br)CO + hydrogen atom ([H]), 362.3
C-H: NCC(Br)[CH]O + hydrogen atom ([H]), 355.4
C-C: [CH2]N + OC[CH]Br, 355.1
C-N: amino radical ([NH2]) + [CH2]C(Br)CO, 353.9
C-Br: NC[CH]CO + bromine atom ([Br]), 304.2